Bond lengths and angles, calculated (gas phase, atoms numbered as in the SMILES, hydrogens last):

C#CC[C@@H]1C[C@H]1/C=C/c1ccc([N+](=O)[O-])cc1:

| bond | length (Å) |
| --- | --- |
| C1#C2 | 1.205 |
| C2-C3 | 1.463 |
| C3-C4 | 1.510 |
| C4-C5 | 1.494 |
| C5-C6 | 1.516 |
| C6-C7 | 1.467 |
| C7=C8 | 1.340 |
| C8-C9 | 1.464 |
| C9:C10 | 1.402 |
| C10:C11 | 1.384 |
| C11:C12 | 1.389 |
| C12-N13 | 1.465 |
| N13=O14 | 1.223 |
| N13-O15 | 1.223 |
| C12:C16 | 1.385 |
| C16:C17 | 1.387 |
| C6-C4 | 1.508 |
| C17:C9 | 1.399 |

| angle | value (degrees) |
| --- | --- |
| C1-C2-C3 | 178.5 |
| C2-C3-C4 | 112.2 |
| C3-C4-C5 | 119.4 |
| C3-C4-C6 | 118.6 |
| C5-C4-C6 | 60.7 |
| C4-C5-C6 | 60.1 |
| C5-C6-C7 | 119.2 |
| C5-C6-C4 | 59.2 |
| C7-C6-C4 | 119.5 |
| C6-C7-C8 | 124.0 |
| C7-C8-C9 | 126.1 |
| C8-C9-C10 | 123.0 |
| C8-C9-C17 | 118.7 |
| C10-C9-C17 | 118.3 |

CC(C)(C)[C@@H]1Cc2cc[nH]c2[C@](C(=O)O)([N+](=O)[O-])C1:

| bond | length (Å) |
| --- | --- |
| C1-C2 | 1.529 |
| C2-C3 | 1.530 |
| C2-C4 | 1.530 |
| C2-C5 | 1.549 |
| C5-C6 | 1.534 |
| C6-C7 | 1.495 |
| C7:C8 | 1.420 |
| C8:C9 | 1.376 |
| C9:N10 | 1.364 |
| N10:C11 | 1.369 |
| C11-C12 | 1.479 |
| C12-C13 | 1.527 |
| C13=O14 | 1.197 |
| C13-O15 | 1.347 |
| C12-N16 | 1.537 |
| N16=O17 | 1.216 |
| N16-O18 | 1.221 |
| C12-C19 | 1.530 |
| C19-C5 | 1.533 |
| C11:C7 | 1.376 |

| angle | value (degrees) |
| --- | --- |
| C1-C2-C3 | 108.9 |
| C1-C2-C4 | 109.0 |
| C1-C2-C5 | 112.2 |
| C3-C2-C4 | 107.7 |
| C3-C2-C5 | 109.5 |
| C4-C2-C5 | 109.4 |
| C2-C5-C6 | 114.2 |
| C2-C5-C19 | 112.0 |
| C6-C5-C19 | 109.0 |
| C5-C6-C7 | 109.9 |
| C6-C7-C8 | 130.1 |
| C6-C7-C11 | 123.1 |
| C8-C7-C11 | 106.8 |
| C7-C8-C9 | 107.3 |

C=C[C@@]12CCOC[C@]1(F)CC[C@@H](NC(=O)Nc1ccncc1)C2:

| bond | length (Å) |
| --- | --- |
| C1=C2 | 1.332 |
| C2-C3 | 1.515 |
| C3-C4 | 1.553 |
| C4-C5 | 1.533 |
| C5-O6 | 1.415 |
| O6-C7 | 1.413 |
| C7-C8 | 1.540 |
| C8-F9 | 1.405 |
| C8-C10 | 1.521 |
| C10-C11 | 1.521 |
| C11-C12 | 1.522 |
| C12-N13 | 1.455 |
| N13-C14 | 1.373 |
| C14=O15 | 1.215 |
| C14-N16 | 1.385 |
| N16-C17 | 1.394 |
| C17:C18 | 1.397 |
| C18:C19 | 1.384 |
| C19:N20 | 1.336 |
| N20:C21 | 1.335 |
| C21:C22 | 1.390 |
| C12-C23 | 1.522 |
| C8-C3 | 1.539 |
| C22:C17 | 1.394 |
| C23-C3 | 1.533 |

| angle | value (degrees) |
| --- | --- |
| C1-C2-C3 | 126.3 |
| C2-C3-C4 | 108.1 |
| C2-C3-C8 | 109.3 |
| C2-C3-C23 | 110.7 |
| C4-C3-C8 | 108.0 |
| C4-C3-C23 | 110.6 |
| C8-C3-C23 | 110.1 |
| C3-C4-C5 | 112.6 |
| C4-C5-O6 | 111.2 |
| C5-O6-C7 | 111.0 |
| O6-C7-C8 | 113.9 |
| C7-C8-F9 | 106.7 |
| C7-C8-C10 | 111.9 |
| C7-C8-C3 | 111.4 |

C=C[C@@]12CCOC[C@]1(F)CC[C@H](NC(=O)Nc1ccncc1)C2:

| bond | length (Å) |
| --- | --- |
| C1=C2 | 1.332 |
| C2-C3 | 1.514 |
| C3-C4 | 1.538 |
| C4-C5 | 1.521 |
| C5-O6 | 1.419 |
| O6-C7 | 1.412 |
| C7-C8 | 1.523 |
| C8-F9 | 1.406 |
| C8-C10 | 1.517 |
| C10-C11 | 1.521 |
| C11-C12 | 1.524 |
| C12-N13 | 1.466 |
| N13-C14 | 1.378 |
| C14=O15 | 1.213 |
| C14-N16 | 1.385 |
| N16-C17 | 1.394 |
| C17:C18 | 1.394 |
| C18:C19 | 1.390 |
| C19:N20 | 1.335 |
| N20:C21 | 1.336 |
| C21:C22 | 1.384 |
| C12-C23 | 1.527 |
| C8-C3 | 1.544 |
| C22:C17 | 1.396 |
| C23-C3 | 1.547 |

| angle | value (degrees) |
| --- | --- |
| C1-C2-C3 | 127.0 |
| C2-C3-C4 | 112.0 |
| C2-C3-C8 | 109.8 |
| C2-C3-C23 | 105.3 |
| C4-C3-C8 | 107.0 |
| C4-C3-C23 | 112.6 |
| C8-C3-C23 | 110.1 |
| C3-C4-C5 | 112.2 |
| C4-C5-O6 | 110.6 |
| C5-O6-C7 | 110.5 |
| O6-C7-C8 | 111.1 |
| C7-C8-F9 | 105.9 |
| C7-C8-C10 | 112.0 |
| C7-C8-C3 | 110.6 |

N[C@@H](c1nnon1)[C@@H]1CCCNC1:

| bond | length (Å) |
| --- | --- |
| N1-C2 | 1.459 |
| C2-C3 | 1.497 |
| C3:N4 | 1.386 |
| N4:N5 | 1.253 |
| N5:O6 | 1.389 |
| O6:N7 | 1.361 |
| C2-C8 | 1.530 |
| C8-C9 | 1.528 |
| C9-C10 | 1.525 |
| C10-C11 | 1.519 |
| C11-N12 | 1.457 |
| N12-C13 | 1.455 |
| N7:C3 | 1.297 |
| C13-C8 | 1.525 |

| angle | value (degrees) |
| --- | --- |
| N1-C2-C3 | 111.9 |
| N1-C2-C8 | 110.4 |
| C3-C2-C8 | 110.5 |
| C2-C3-N4 | 122.7 |
| C2-C3-N7 | 126.2 |
| N4-C3-N7 | 111.1 |
| C3-N4-N5 | 107.6 |
| N4-N5-O6 | 108.2 |
| N5-O6-N7 | 108.5 |
| O6-N7-C3 | 104.7 |
| C2-C8-C9 | 111.8 |
| C2-C8-C13 | 110.5 |
| C9-C8-C13 | 109.4 |
| C8-C9-C10 | 111.0 |

N[C@@H](c1nnon1)[C@H]1CCCNC1:

| bond | length (Å) |
| --- | --- |
| N1-C2 | 1.458 |
| C2-C3 | 1.498 |
| C3:N4 | 1.386 |
| N4:N5 | 1.253 |
| N5:O6 | 1.389 |
| O6:N7 | 1.362 |
| C2-C8 | 1.532 |
| C8-C9 | 1.527 |
| C9-C10 | 1.525 |
| C10-C11 | 1.519 |
| C11-N12 | 1.457 |
| N12-C13 | 1.455 |
| N7:C3 | 1.297 |
| C13-C8 | 1.526 |

| angle | value (degrees) |
| --- | --- |
| N1-C2-C3 | 111.8 |
| N1-C2-C8 | 110.4 |
| C3-C2-C8 | 110.5 |
| C2-C3-N4 | 122.5 |
| C2-C3-N7 | 126.4 |
| N4-C3-N7 | 111.1 |
| C3-N4-N5 | 107.6 |
| N4-N5-O6 | 108.2 |
| N5-O6-N7 | 108.5 |
| O6-N7-C3 | 104.7 |
| C2-C8-C9 | 111.0 |
| C2-C8-C13 | 111.3 |
| C9-C8-C13 | 109.5 |
| C8-C9-C10 | 110.9 |